## Conformers of COC(=O)[C@H](CCc1ccccc1)OC(C)=O, calculated (isolated molecules, atoms numbered as in the SMILES, hydrogens last, ±0.1 kcal/mol)

conformer,shape,ΔE (kcal/mol)
1,C1-O2-C3-O4 0°; O2-C3-C5-C6 -77°; C3-C5-C6-C7 -178°; C5-C6-C7-C8 -57°; C6-C7-C8-C9 -75°,0.00
2,C1-O2-C3-O4 2°; O2-C3-C5-C6 -92°; C3-C5-C6-C7 71°; C5-C6-C7-C8 66°; C6-C7-C8-C9 -101°,0.83
3,C1-O2-C3-O4 1°; O2-C3-C5-C6 -69°; C3-C5-C6-C7 160°; C5-C6-C7-C8 57°; C6-C7-C8-C9 77°,1.02
4,C1-O2-C3-O4 1°; O2-C3-C5-C6 -73°; C3-C5-C6-C7 -53°; C5-C6-C7-C8 -68°; C6-C7-C8-C9 -72°,1.16
5,C1-O2-C3-O4 -3°; O2-C3-C5-C6 108°; C3-C5-C6-C7 -61°; C5-C6-C7-C8 -179°; C6-C7-C8-C9 -86°,1.19